Conformers, calculated (gas phase, atoms numbered as in the SMILES, hydrogens last, ±0.1 kcal/mol)

CC(=O)[C@@H]1CCC=C[C@H]1P(C)C:

conformer: shape | relative energy (kcal/mol)
1: C1-C2-C4-C5 -100°; C8-C9-P10-C11 40° | 0.00
2: C1-C2-C4-C5 -54°; C8-C9-P10-C11 -57° | 0.54
3: C1-C2-C4-C5 -90°; C8-C9-P10-C11 -68° | 0.58
4: C1-C2-C4-C5 -85°; C8-C9-P10-C11 170° | 0.77

C[Si](C)(C)[C@@H]1CC[C@@H](C(F)F)C1:

1: C1-Si2-C5-C6 -61°; C7-C8-C9-F10 -60° | 0.00
2: C1-Si2-C5-C6 178°; C7-C8-C9-F10 -65° | 0.69